# Computed bond strengths (isolated molecules, 298.15 K, ±0.4 kcal/mol)

## O=C(O)OCCCl

bond  radicals formed                       bond dissociation enthalpy (kcal/mol)
C-Cl  [CH2]COC(=O)O + chlorine atom ([Cl])  84.3
C-C   [CH2]OC(=O)O + [CH2]Cl                88.0
C-O   [O]C(=O)O + [CH2]CCl                  88.5
C-H   O=C(O)O[CH]CCl + hydrogen atom ([H])  97.2
C-H   O=C(O)OC[CH]Cl + hydrogen atom ([H])  97.6
C-O   O=[C]O + [O]CCCl                      101.2
O-H   [O]C(=O)OCCCl + hydrogen atom ([H])   110.8
C-O   O=[C]OCCCl + hydroxyl radical ([OH])  112.2

## O=C(O)OCF

bond  radicals formed                     bond dissociation enthalpy (kcal/mol)
C-O   [O]C(=O)O + [CH2]F                  94.3
C-O   O=[C]O + [O]CF                      96.2
C-H   O=C(O)O[CH]F + hydrogen atom ([H])  102.4
O-H   [O]C(=O)OCF + hydrogen atom ([H])   111.3
C-O   O=[C]OCF + hydroxyl radical ([OH])  111.9
C-F   [CH2]OC(=O)O + fluorine atom ([F])  115.5

## O=C(O)OCO

bond  radicals formed                         bond dissociation enthalpy (kcal/mol)
C-O   [O]C(=O)O + [CH2]O                      93.8
C-H   O=C(O)O[CH]O + hydrogen atom ([H])      98.6
C-O   O=[C]O + [O]CO                          101.0
C-O   [CH2]OC(=O)O + hydroxyl radical ([OH])  101.5
O-H   [O]COC(=O)O + hydrogen atom ([H])       107.6
O-H   [O]C(=O)OCO + hydrogen atom ([H])       111.7
C-O   O=[C]OCO + hydroxyl radical ([OH])      112.9

## O=C(O)OCS

bond  radicals formed                         bond dissociation enthalpy (kcal/mol)
C-S   [CH2]OC(=O)O + sulfanyl radical ([SH])  75.0
C-O   [O]C(=O)O + [CH2]S                      83.6
S-H   O=C(O)OC[S] + hydrogen atom ([H])       87.9
C-H   O=C(O)O[CH]S + hydrogen atom ([H])      97.4
C-O   O=[C]O + [O]CS                          100.9
O-H   [O]C(=O)OCS + hydrogen atom ([H])       111.2
C-O   O=[C]OCS + hydroxyl radical ([OH])      112.4

## O=C(O)OC[N+](=O)[O-]

bond  radicals formed                                bond dissociation enthalpy (kcal/mol)
C-N   [CH2]OC(=O)O + O=[N+][O-]                      58.5
C-O   [O]C(=O)O + [CH2][N+](=O)[O-]                  87.1
C-O   O=[C]O + [O]C[N+](=O)[O-]                      99.8
C-H   O=C(O)O[CH][N+](=O)[O-] + hydrogen atom ([H])  100.8
O-H   [O]C(=O)OC[N+](=O)[O-] + hydrogen atom ([H])   112.7
C-O   O=[C]OC[N+](=O)[O-] + hydroxyl radical ([OH])  114.5

## O=C(O)OC[SiH3]

bond  radicals formed                          bond dissociation enthalpy (kcal/mol)
C-Si  [CH2]OC(=O)O + [SiH3]                    81.9
C-O   [O]C(=O)O + [CH2][SiH3]                  82.7
Si-H  O=C(O)OC[SiH2] + hydrogen atom ([H])     92.8
C-H   O=C(O)O[CH][SiH3] + hydrogen atom ([H])  94.0
C-O   O=[C]O + [O]C[SiH3]                      94.1
O-H   [O]C(=O)OC[SiH3] + hydrogen atom ([H])   110.0
C-O   O=[C]OC[SiH3] + hydroxyl radical ([OH])  111.6

## C#CCCOC(=O)OC

bond  radicals formed                          bond dissociation enthalpy (kcal/mol)
C-C   C#C[CH2] + [CH2]OC(=O)OC                 78.8
C-O   C#CCCOC([O])=O + methyl radical ([CH3])  88.3
C-H   C#C[CH]COC(=O)OC + hydrogen atom ([H])   90.2
C-O   C#CC[CH2] + COC([O])=O                   90.4
C-H   C#CC[CH]OC(=O)OC + hydrogen atom ([H])   99.6
C-H   C#CCCOC(=O)O[CH2] + hydrogen atom ([H])  99.9
C-O   C#CCC[O] + CO[C]=O                       102.1
C-O   C#CCCO[C]=O + methoxy radical (C[O])     102.8
C-C   [C]#C + [CH2]COC(=O)OC                   125.7
C-H   [C]#CCCOC(=O)OC + hydrogen atom ([H])    133.4

## C=C(C)COC(=O)OC

bond  radicals formed                            bond dissociation enthalpy (kcal/mol)
C-O   [CH2]C(=C)C + COC([O])=O                   76.0
C-H   C=C(C)[CH]OC(=O)OC + hydrogen atom ([H])   85.2
C-O   C=C(C)COC([O])=O + methyl radical ([CH3])  87.8
C-H   [CH2]C(=C)COC(=O)OC + hydrogen atom ([H])  89.3
C-C   C=[C]C + [CH2]OC(=O)OC                     98.1
C-H   [CH2]OC(=O)OCC(=C)C + hydrogen atom ([H])  99.7
C-C   C=[C]COC(=O)OC + methyl radical ([CH3])    101.6
C-O   C=C(C)CO[C]=O + methoxy radical (C[O])     102.1
C-O   C=C(C)C[O] + CO[C]=O                       102.2
C-H   [CH]=C(C)COC(=O)OC + hydrogen atom ([H])   112.3